Computed conformers (isolated molecules, atoms numbered as in the SMILES, hydrogens last, machine-learned potential, ±0.1 kcal/mol)

**COCC[C@@H](O)[Si](C)(C)C**

conformer: shape, ΔE (kcal/mol)
1: C1-O2-C3-C4 178°; O2-C3-C4-C5 -59°; C3-C4-C5-O6 72°; C4-C5-O6-H19 -45°; C4-C5-Si7-C8 -57°; hydrogen bond O6-H···O2 1.97 Å, 0.00
2: C1-O2-C3-C4 -179°; O2-C3-C4-C5 55°; C3-C4-C5-O6 -73°; C4-C5-O6-H19 47°; C4-C5-Si7-C8 -77°; hydrogen bond O6-H···O2 1.99 Å, 1.00
3: C1-O2-C3-C4 -77°; O2-C3-C4-C5 -59°; C3-C4-C5-O6 66°; C4-C5-O6-H19 -49°; C4-C5-Si7-C8 -57°; hydrogen bond O6-H···O2 1.99 Å, 1.03
4: C1-O2-C3-C4 -177°; O2-C3-C4-C5 65°; C3-C4-C5-O6 64°; C4-C5-O6-H19 -171°; C4-C5-Si7-C8 -172°, 2.38
5: C1-O2-C3-C4 79°; O2-C3-C4-C5 55°; C3-C4-C5-O6 -71°; C4-C5-O6-H19 57°; C4-C5-Si7-C8 -80°; hydrogen bond O6-H···O2 2.07 Å, 2.46

**O=C[C@@H](O)c1n[nH]nc1O**

1: O1-C2-C3-O4 4°; C2-C3-O4-H13 -6°; C2-C3-C5-N6 61°; N8-C9-O10-H15 179°; hydrogen bond O4-H···O1 2.00 Å; hydrogen bond O10-H···O4 1.98 Å, 0.00
2: O1-C2-C3-O4 -176°; C2-C3-O4-H13 135°; C2-C3-C5-N6 -132°; N8-C9-O10-H15 161°; hydrogen bond O4-H···N6 2.11 Å; hydrogen bond O10-H···O1 1.87 Å, 1.67
3: O1-C2-C3-O4 1°; C2-C3-O4-H13 2°; C2-C3-C5-N6 120°; N8-C9-O10-H15 1°; hydrogen bond O4-H···O1 2.04 Å, 2.42

**Cc1ccccc1[C@@H](F)C(=O)c1oncc1C=O**

1: C6-C7-C8-F9 -63°; C7-C8-C10-O11 -105°; C8-C10-C12-O13 14°; C15-C16-C17-O18 1°, 0.00
2: C6-C7-C8-F9 134°; C7-C8-C10-O11 -105°; C8-C10-C12-O13 15°; C15-C16-C17-O18 1°, 0.53
3: C6-C7-C8-F9 -26°; C7-C8-C10-O11 98°; C8-C10-C12-O13 7°; C15-C16-C17-O18 0°, 0.94
4: C6-C7-C8-F9 -17°; C7-C8-C10-O11 0°; C8-C10-C12-O13 -15°; C15-C16-C17-O18 -2°, 2.29
5: C6-C7-C8-F9 132°; C7-C8-C10-O11 3°; C8-C10-C12-O13 -16°; C15-C16-C17-O18 -2°, 2.82